**Computed bonds broken and formed (gas phase, 298.15 K, bond dissociation enthalpies in kJ/mol, from a machine-learned potential, ±2 kJ/mol)**

O=CCC(C=O)CCl + hydrogen bromide, Br → O=CC(Br)CCl + acetaldehyde, CC=O; broken C-C in O=CCC(C=O)CCl 314.8, Br-H in hydrogen bromide, Br 364.7; formed C-Br in O=CC(Br)CCl 251.4, C-H in acetaldehyde, CC=O 398.6; ΔH 679.5 - 650.0 = 29.5 kJ/mol

O=CCCB(O)O + water, O → O=C(O)CCB(O)O + hydrogen, [H][H]; broken C-H in O=CCCB(O)O 380.0, O-H in water, O 496.4; formed C-O in O=C(O)CCB(O)O 458.1, H-H in hydrogen, [H][H] 435.4; ΔH 876.4 - 893.5 = -17.1 kJ/mol

O=CCCBr + hydrogen bromide, Br → O=CBr + bromoethane, CCBr; broken C-C in O=CCCBr 338.0, Br-H in hydrogen bromide, Br 364.7; formed C-Br in O=CBr 283.1, C-H in bromoethane, CCBr 416.6; ΔH 702.7 - 699.7 = 3.0 kJ/mol

O=CCCC(F)(F)F + bromine, BrBr → hydrogen bromide, Br + O=CCC(Br)C(F)(F)F; broken H-C in O=CCCC(F)(F)F 429.2, Br-Br in bromine, BrBr 192.5; formed H-Br in hydrogen bromide, Br 364.7, C-Br in O=CCC(Br)C(F)(F)F 281.0; ΔH 621.7 - 645.7 = -24.0 kJ/mol

O=CCCCCl + hydrogen bromide, Br → O=CBr + CCCCl; broken C-C in O=CCCCCl 354.3, Br-H in hydrogen bromide, Br 364.7; formed C-Br in O=CBr 283.1, C-H in CCCCl 426.2; ΔH 719.0 - 709.3 = 9.7 kJ/mol

C#CCC(C)CC=O + hydrogen chloride, Cl → chloromethane, CCl + C#CCCCC=O; broken C-C in C#CCC(C)CC=O 377.3, Cl-H in hydrogen chloride, Cl 431.1; formed C-Cl in chloromethane, CCl 349.7, C-H in C#CCCCC=O 420.4; ΔH 808.4 - 770.1 = 38.3 kJ/mol

C=CC(C)CC=O + hydrogen bromide, Br → C=CC(C)Br + acetaldehyde, CC=O; broken C-C in C=CC(C)CC=O 279.4, Br-H in hydrogen bromide, Br 364.7; formed C-Br in C=CC(C)Br 236.1, C-H in acetaldehyde, CC=O 398.6; ΔH 644.1 - 634.7 = 9.4 kJ/mol

CC(=O)C(C)CC=O + chlorine, ClCl → CC(=O)C(C)Cl + O=CCCl; broken C-C in CC(=O)C(C)CC=O 313.1, Cl-Cl in chlorine, ClCl 242.0; formed C-Cl in CC(=O)C(C)Cl 311.0, C-Cl in O=CCCl 312.3; ΔH 555.1 - 623.3 = -68.2 kJ/mol